**Calculated heats of reaction (gas phase, 298.15 K, ±2 to 5 kJ/mol)**

reaction: reaction enthalpy (kJ/mol) | ΔG (kJ/mol) | log10 K
- FCCOCOC(Cl)C(F)F + Cl → FCCOCOCC(F)F + ClCl: 123 | 121 | -21.1
- CCOCOCCF + FCF → FCCOCOCC(F)F + C: -26 | -16 | 2.8
- CCOCOCC(F)F + CF → FCCOCOCC(F)F + C: -19 | -11 | 2.0
- FC(F)COCOCC(F)Cl + Cl → FCCOCOCC(F)F + ClCl: 127 | 123 | -21.6
- O=S(=O)(NCC1CC1)C(O)Cl + Cl → O=S(=O)(CO)NCC1CC1 + ClCl: 119 | 114 | -20.0
- O=CS(=O)(=O)NCC1CC1 + [H][H] → O=S(=O)(CO)NCC1CC1: -105 | -68 | 11.8
- CC(C)CNS(=O)(=O)CO → O=S(=O)(CO)NCC1CC1 + [H][H]: 161 | 127 | -22.2
- CCCCNS(=O)(=O)CO → O=S(=O)(CO)NCC1CC1 + [H][H]: 150 | 117 | -20.5
- CO + Cc1ccc([N+](=O)[O-])nn1 → O=[N+]([O-])c1ccc(CO)nn1 + C: -20 | -9 | 1.6
- O=[N+]([O-])c1ccc(C(O)Cl)nn1 + Cl → O=[N+]([O-])c1ccc(CO)nn1 + ClCl: 134 | 130 | -22.8
- Nc1ccc(CO)nn1 + 2 O → O=[N+]([O-])c1ccc(CO)nn1 + 3 [H][H]: 505 | 491 | -85.9
- O=Cc1ccc([N+](=O)[O-])nn1 + [H][H] → O=[N+]([O-])c1ccc(CO)nn1: -79 | -44 | 7.7
- CC(=O)O + CN1CC(N)CC1=O → CC(=O)NC1CC(=O)N(C)C1 + O: -24 | -20 | 3.5
- CN1CC(NC(=O)CCl)CC1=O + Cl → CC(=O)NC1CC(=O)N(C)C1 + ClCl: 112 | 106 | -18.6
- CC(=O)NC1CN(C)C(=O)C1Cl + Cl → CC(=O)NC1CC(=O)N(C)C1 + ClCl: 115 | 112 | -19.6
- CC + CN1CC(NC=O)CC1=O → CC(=O)NC1CC(=O)N(C)C1 + C: -38 | -37 | 6.5
- Nc1cccnc1C(N)Cl + Cl → NCc1ncccc1N + ClCl: 137 | 134 | -23.5
- NCc1ncc([N+](=O)[O-])cc1N + O → NCc1ncccc1N + O[N+](=O)[O-]: 124 | 119 | -20.9
- NCc1ncc(Cl)cc1N + Cl → NCc1ncccc1N + ClCl: 122 | 120 | -21.0
- CN + Cc1ncccc1N → NCc1ncccc1N + C: -28 | -17 | 3.0
- CP(CCl)N(N)C1CCOC1 + Cl → CP(C)N(N)C1CCOC1 + ClCl: 97 | 98 | -17.2
- CP(C)N(N)C1COC(Cl)C1 + Cl → CP(C)N(N)C1CCOC1 + ClCl: 144 | 141 | -24.7
- CP(c1ccncc1N)C(F)(Cl)CC(=O)c1ccccc1 + Cl → CP(c1ccncc1N)C(F)CC(=O)c1ccccc1 + ClCl: 121 | 116 | -20.3
- CP(c1ccncc1N)C(F)CC(O)c1ccccc1 → CP(c1ccncc1N)C(F)CC(=O)c1ccccc1 + [H][H]: 55 | 21 | -3.6
- CP(c1ccncc1N)C(F)CC(O)(O)c1ccccc1 → CP(c1ccncc1N)C(F)CC(=O)c1ccccc1 + O: 11 | -38 | 6.7
- CP(c1ccncc1N)C(F)CC(O)(C#N)c1ccccc1 → CP(c1ccncc1N)C(F)CC(=O)c1ccccc1 + C#N: 31 | -15 | 2.6
- FC(F)(F)OC1CC1Cl → FC(F)(F)OC1C=C1 + Cl: 130 | 83 | -14.5
- FC(F)(F)OC1CC1Br → FC(F)(F)OC1C=C1 + Br: 137 | 90 | -15.8
- FC(F)(F)OC1C(Br)C1Br → FC(F)(F)OC1C=C1 + BrBr: 162 | 113 | -19.8
- FC(F)(F)OC1(Cl)C=C1 + Cl → FC(F)(F)OC1C=C1 + ClCl: 115 | 111 | -19.4
- CC(C)(Cl)OCC(F)(F)C1COSC1 → C=C(C)OCC(F)(F)C1COSC1 + Cl: 72 | 22 | -3.8
- CC(CBr)OCC(F)(F)C1COSC1 → C=C(C)OCC(F)(F)C1COSC1 + Br: 46 | -1 | 0.2
- CC(CO)OCC(F)(F)C1COSC1 → C=C(C)OCC(F)(F)C1COSC1 + O: 23 | -30 | 5.3
- CC(C)OCC(F)(F)C1COSC1 → C=C(C)OCC(F)(F)C1COSC1 + [H][H]: 112 | 73 | -12.7
- CC(C)C(O)C1CCCN1 → CC(C)C(=O)C1CCCN1 + [H][H]: 66 | 27 | -4.8
- CC(C)C(O)(O)C1CCCN1 → CC(C)C(=O)C1CCCN1 + O: 35 | -17 | 2.9
- CC(C)C(O)(C#N)C1CCCN1 → CC(C)C(=O)C1CCCN1 + C#N: 63 | 12 | -2.2
- CC(C)C(=O)C1NCCC1Cl + Cl → CC(C)C(=O)C1CCCN1 + ClCl: 128 | 124 | -21.8
- NC1CC2C(CS2=O)S1 + O → NC1CC2SCC2S1 + OO: 216 | 212 | -37.1
- NC1CC2SCC2S1=O + O → NC1CC2SCC2S1 + OO: 218 | 213 | -37.3
- NC1CC2SC(Cl)C2S1 + Cl → NC1CC2SCC2S1 + ClCl: 126 | 123 | -21.5
- NC1CC2(Cl)SCC2S1 + Cl → NC1CC2SCC2S1 + ClCl: 127 | 125 | -22.0
- O=[N+]([O-])c1n[nH]c(O)n1 + O → Oc1ncn[nH]1 + O[N+](=O)[O-]: 92 | 87 | -15.2
- Oc1nc(Cl)n[nH]1 + Cl → Oc1ncn[nH]1 + ClCl: 112 | 110 | -19.2